Computed conformers (isolated molecules, atoms numbered as in the SMILES, hydrogens last, machine-learned potential, ±0.4 kJ/mol):

C1CC[C@H]2CN(CN[C@H]3C[C@@H]4CCCC[C@@H]4C3)CCCC[C@H]2C1

conformer: shape | energy above the lowest (kJ/mol)
- 1: C5-N6-C7-N8 167°; N6-C7-N8-C9 -51°; C7-N8-C9-C10 174° | 0.00
- 2: C5-N6-C7-N8 157°; N6-C7-N8-C9 -51°; C7-N8-C9-C10 176° | 7.61
- 3: C5-N6-C7-N8 -76°; N6-C7-N8-C9 167°; C7-N8-C9-C10 168° | 8.10
- 4: C5-N6-C7-N8 53°; N6-C7-N8-C9 67°; C7-N8-C9-C10 65° | 14.00
- 5: C5-N6-C7-N8 67°; N6-C7-N8-C9 -177°; C7-N8-C9-C10 81° | 16.96

C1CC[C@H]2CN[C@H]3CCC[C@H]3[C@H]2CC1

- 1: C3 on C4 axial; C8 on C7 equatorial; C10 on C11 axial; C13 on C12 equatorial | 0.00
- 2: differs in other angles | 0.59
- 3: C3 on C4 axial; C8 on C7 equatorial; C10 on C11 axial; C13 on C12 equatorial | 1.52
- 4: differs in other angles | 7.62
- 5: differs in other angles | 25.69

C1CC[C@H]2CN[C@H]3CCC[C@H]3[C@@H]2CC1

- 1: C3 on C4 equatorial; C8 on C7 axial; C10 on C11 equatorial; C13 on C12 equatorial | 0.00
- 2: differs in other angles | 1.57
- 3: differs in other angles | 10.54
- 4: C3 on C4 equatorial; C8 on C7 axial; C10 on C11 equatorial; C13 on C12 equatorial | 11.27
- 5: differs in other angles | 14.33